Conformers, calculated (isolated molecules, atoms numbered as in the SMILES, hydrogens last, ±0.4 kJ/mol)

NC(=O)N1CC[C@@H](Br)C1:

conformer: shape, energy above the lowest (kJ/mol)
- 1: H10-N1-C2-O3 151°; N1-C2-N4-C5 -8°, 0.00
- 2: H10-N1-C2-O3 15°; N1-C2-N4-C5 -173°, 2.77
- 3: H10-N1-C2-O3 -15°; N1-C2-N4-C5 174°, 3.44
- 4: H10-N1-C2-O3 -151°; N1-C2-N4-C5 10°, 4.93

NC(=O)N1CC[C@@H](C(=O)O)C1:

- 1: H12-N1-C2-O3 151°; N1-C2-N4-C5 -12°; C6-C7-C8-O9 6°; C7-C8-O10-H19 -178°, 0.00
- 2: H12-N1-C2-O3 -15°; N1-C2-N4-C5 174°; C6-C7-C8-O9 100°; C7-C8-O10-H19 177°, 1.55
- 3: H12-N1-C2-O3 -16°; N1-C2-N4-C5 174°; C6-C7-C8-O9 114°; C7-C8-O10-H19 180°, 3.25
- 4: H12-N1-C2-O3 -16°; N1-C2-N4-C5 11°; C6-C7-C8-O9 9°; C7-C8-O10-H19 -178°, 3.38
- 5: H12-N1-C2-O3 15°; N1-C2-N4-C5 -177°; C6-C7-C8-O9 -4°; C7-C8-O10-H19 -180°, 4.64

NC(=O)N1CC[C@@H](Cl)C1:

- 1: H10-N1-C2-O3 150°; N1-C2-N4-C5 -8°, 0.00
- 2: H10-N1-C2-O3 -155°; N1-C2-N4-C5 12°, 1.18
- 3: H10-N1-C2-O3 -15°; N1-C2-N4-C5 174°, 3.56
- 4: H10-N1-C2-O3 16°; N1-C2-N4-C5 -14°, 4.71

NC(=O)N1CC[C@@H](N)C1:

- 1: H10-N1-C2-O3 150°; N1-C2-N4-C5 -5°; C6-C7-N8-H17 -70°, 0.00
- 2: H10-N1-C2-O3 -16°; N1-C2-N4-C5 9°; C6-C7-N8-H17 -177°, 3.16

N[C@@H]1CCN(C(=O)O)C1:

- 1: H10-N1-C2-C3 174°; C4-N5-C6-O7 -176°; N5-C6-O8-H17 179°, 0.00
- 2: H10-N1-C2-C3 -177°; C4-N5-C6-O7 -179°; N5-C6-O8-H17 -179°, 2.82
- 3: H10-N1-C2-C3 61°; C4-N5-C6-O7 179°; N5-C6-O8-H17 180°, 2.87
- 4: H10-N1-C2-C3 -177°; C4-N5-C6-O7 2°; N5-C6-O8-H17 -180°, 2.95
- 5: H10-N1-C2-C3 51°; C4-N5-C6-O7 2°; N5-C6-O8-H17 -180°, 3.00